**Electron affinities of radicals, calculated (gas phase, 298.15 K, machine-learned potential, ±0.5 kcal/mol)**

radical	anion	electron affinity (kcal/mol)
CCc1cscc1[N]C(C)=O	CCc1cscc1[N-]C(C)=O	61.0
[CH2]C(=O)Nc1cscc1CC	[CH2-]C(=O)Nc1cscc1CC	42.7
[CH2]C(=O)Oc1cscc1CC	[CH2-]C(=O)Oc1cscc1CC	50.6